**Bond dissociation enthalpies (computed, isolated molecules, 298.15 K, ±0.02 eV)**

NCNS(=O)(=O)CCO:

bond: radicals formed | bond dissociation enthalpy (eV)
- C-N: amino radical, [NH2] + [CH2]NS(=O)(=O)CCO | 3.686
- C-N: [CH2]N + [NH]S(=O)(=O)CCO | 3.688
- N-S: [NH]CN + O=[S](=O)CCO | 3.255
- C-S: NCN[S](=O)=O + [CH2]CO | 3.286
- C-C: [CH2]S(=O)(=O)NCN + [CH2]O | 3.978
- C-O: [CH2]CS(=O)(=O)NCN + hydroxyl radical, [OH] | 4.117
- N-H: [NH]CNS(=O)(=O)CCO + hydrogen atom, [H] | 4.457
- C-H: N[CH]NS(=O)(=O)CCO + hydrogen atom, [H] | 3.995
- N-H: NC[N]S(=O)(=O)CCO + hydrogen atom, [H] | 4.406
- C-H: NCNS(=O)(=O)[CH]CO + hydrogen atom, [H] | 4.351
- C-H: NCNS(=O)(=O)C[CH]O + hydrogen atom, [H] | 3.968
- O-H: NCNS(=O)(=O)CC[O] + hydrogen atom, [H] | 4.650

CC(=O)CC(N)CS(C)(=O)=O:

- C-C: methyl radical, [CH3] + CS(=O)(=O)CC(N)C[C]=O | 3.750
- C-C: acetyl radical, C[C]=O + [CH2]C(N)CS(C)(=O)=O | 3.753
- C-C: [CH2]C(C)=O + CS(=O)(=O)C[CH]N | 3.269
- C-N: CC(=O)C[CH]CS(C)(=O)=O + amino radical, [NH2] | 3.635
- C-C: CC(=O)C[CH]N + [CH2]S(C)(=O)=O | 3.773
- C-S: [CH2]C(N)CC(C)=O + C[S](=O)=O | 3.192
- C-S: CC(=O)CC(N)C[S](=O)=O + methyl radical, [CH3] | 3.088
- C-H: [CH2]C(=O)CC(N)CS(C)(=O)=O + hydrogen atom, [H] | 4.200
- C-H: CC(=O)[CH]C(N)CS(C)(=O)=O + hydrogen atom, [H] | 4.073
- C-H: CC(=O)C[C](N)CS(C)(=O)=O + hydrogen atom, [H] | 3.851
- N-H: CC(=O)CC([NH])CS(C)(=O)=O + hydrogen atom, [H] | 4.396
- C-H: CC(=O)CC(N)[CH]S(C)(=O)=O + hydrogen atom, [H] | 4.350
- C-H: [CH2]S(=O)(=O)CC(N)CC(C)=O + hydrogen atom, [H] | 4.527

CSCCC(C)OC(C)=O:

- C-S: methyl radical, [CH3] + CC(=O)OC(C)CC[S] | 3.172
- C-S: C[S] + [CH2]CC(C)OC(C)=O | 3.167
- C-C: [CH2]SC + [CH2]C(C)OC(C)=O | 3.596
- C-C: [CH2]CSC + C[CH]OC(C)=O | 3.827
- C-C: CSCC[CH]OC(C)=O + methyl radical, [CH3] | 3.902
- C-O: C[CH]CCSC + CC([O])=O | 3.931
- C-O: CSCCC(C)[O] + acetyl radical, C[C]=O | 4.313
- C-C: CSCCC(C)O[C]=O + methyl radical, [CH3] | 4.052
- C-H: [CH2]SCCC(C)OC(C)=O + hydrogen atom, [H] | 4.042
- C-H: CS[CH]CC(C)OC(C)=O + hydrogen atom, [H] | 4.019
- C-H: CSC[CH]C(C)OC(C)=O + hydrogen atom, [H] | 4.280
- C-H: CSCC[C](C)OC(C)=O + hydrogen atom, [H] | 4.276
- C-H: [CH2]C(CCSC)OC(C)=O + hydrogen atom, [H] | 4.461
- C-H: [CH2]C(=O)OC(C)CCSC + hydrogen atom, [H] | 4.250

CC(C)c1ncc(C#N)cn1:

- C-C: methyl radical, [CH3] + C[CH]c1ncc(C#N)cn1 | 3.332
- C-C: isopropyl radical, C[CH]C + N#Cc1cn[c]nc1 | 4.436
- C-C: CC(C)c1nc[c]cn1 + [C]#N | 5.783
- C-H: [CH2]C(C)c1ncc(C#N)cn1 + hydrogen atom, [H] | 4.443
- C-H: C[C](C)c1ncc(C#N)cn1 + hydrogen atom, [H] | 3.657
- C-H: CC(C)c1n[c]c(C#N)cn1 + hydrogen atom, [H] | 4.650

C=CC=COCC(=C)C(C)(C)C:

- C-C: vinyl radical, [CH]=C + [CH]=COCC(=C)C(C)(C)C | 5.067
- C-O: [CH]=CC=C + C=C(C[O])C(C)(C)C | 4.395
- C-O: C=CC=C[O] + [CH2]C(=C)C(C)(C)C | 1.815
- C-C: [CH2]OC=CC=C + C=[C]C(C)(C)C | 4.097
- C-C: C=[C]COC=CC=C + tert-butyl radical, C[C](C)C | 4.119
- C-C: C=CC=COCC(=C)[C](C)C + methyl radical, [CH3] | 3.170
- C-H: [CH]=CC=COCC(=C)C(C)(C)C + hydrogen atom, [H] | 4.849
- C-H: C=[C]C=COCC(=C)C(C)(C)C + hydrogen atom, [H] | 4.428
- C-H: C=C[C]=COCC(=C)C(C)(C)C + hydrogen atom, [H] | 4.497
- C-H: C=CC=[C]OCC(=C)C(C)(C)C + hydrogen atom, [H] | 4.760
- C-H: C=CC=CO[CH]C(=C)C(C)(C)C + hydrogen atom, [H] | 3.635
- C-H: [CH]=C(COC=CC=C)C(C)(C)C + hydrogen atom, [H] | 4.822
- C-H: [CH2]C(C)(C)C(=C)COC=CC=C + hydrogen atom, [H] | 4.415

COC1CCCC(C)N1:

- C-O: methyl radical, [CH3] + CC1CCCC([O])N1 | 3.655
- C-O: methoxy radical, C[O] + CC1CCC[CH]N1 | 3.667
- C-C: COC1CCC[CH]N1 + methyl radical, [CH3] | 3.738
- C-H: [CH2]OC1CCCC(C)N1 + hydrogen atom, [H] | 4.132
- C-H: CO[C]1CCCC(C)N1 + hydrogen atom, [H] | 4.067
- C-H: COC1[CH]CCC(C)N1 + hydrogen atom, [H] | 4.390
- C-H: COC1C[CH]CC(C)N1 + hydrogen atom, [H] | 4.313
- C-H: COC1CC[CH]C(C)N1 + hydrogen atom, [H] | 4.359
- C-H: COC1CCC[C](C)N1 + hydrogen atom, [H] | 3.996
- C-H: [CH2]C1CCCC(OC)N1 + hydrogen atom, [H] | 4.428
- N-H: COC1CCCC(C)[N]1 + hydrogen atom, [H] | 4.165

NC(=O)C1CCSC1:

- C-N: amino radical, [NH2] + O=[C]C1CCSC1 | 4.324
- C-C: N[C]=O + [CH]1CCSC1 | 3.724
- N-H: [NH]C(=O)C1CCSC1 + hydrogen atom, [H] | 4.918
- C-H: NC(=O)[C]1CCSC1 + hydrogen atom, [H] | 4.013
- C-H: NC(=O)C1[CH]CSC1 + hydrogen atom, [H] | 4.255
- C-H: NC(=O)C1C[CH]SC1 + hydrogen atom, [H] | 3.995
- C-H: NC(=O)C1[CH]SCC1 + hydrogen atom, [H] | 3.958

CC(CBr)CCc1ccccc1:

- C-C: methyl radical, [CH3] + BrC[CH]CCc1ccccc1 | 3.730
- C-C: C[CH]CCc1ccccc1 + [CH2]Br | 3.863
- C-Br: [CH2]C(C)CCc1ccccc1 + bromine atom, [Br] | 3.117
- C-C: C[CH]CBr + [CH2]Cc1ccccc1 | 3.709
- C-C: [CH2]C(C)CBr + benzyl radical, [CH2]c1ccccc1 | 3.370
- C-C: [CH2]CC(C)CBr + phenyl radical, [c]1ccccc1 | 4.457
- C-H: [CH2]C(CBr)CCc1ccccc1 + hydrogen atom, [H] | 4.421
- C-H: C[C](CBr)CCc1ccccc1 + hydrogen atom, [H] | 4.024
- C-H: CC([CH]Br)CCc1ccccc1 + hydrogen atom, [H] | 4.268
- C-H: CC([CH]Cc1ccccc1)CBr + hydrogen atom, [H] | 4.285
- C-H: CC(CBr)C[CH]c1ccccc1 + hydrogen atom, [H] | 3.812
- C-H: CC(CBr)CCc1[c]cccc1 + hydrogen atom, [H] | 4.879
- C-H: CC(CBr)CCc1c[c]ccc1 + hydrogen atom, [H] | 4.863
- C-H: CC(CBr)CCc1cc[c]cc1 + hydrogen atom, [H] | 4.884